## Calculated conformers (gas phase, atoms numbered as in the SMILES, hydrogens last, ±0.4 kJ/mol)

### C[S@@](=O)N[C@H](CO)C(=O)O

conformer: shape | relative energy (kJ/mol)
- 1: C1-S2-N4-C5 -180°; S2-N4-C5-C6 -149°; N4-C5-C6-O7 -64°; C5-C6-O7-H18 -75°; N4-C5-C8-O9 136°; hydrogen bond O7-H···O9 2.23 Å; hydrogen bond O10-H···O3 1.71 Å | 0.00
- 2: C1-S2-N4-C5 -178°; S2-N4-C5-C6 -142°; N4-C5-C6-O7 172°; C5-C6-O7-H18 64°; N4-C5-C8-O9 134°; hydrogen bond O7-H···O9 2.04 Å; hydrogen bond O10-H···O3 1.73 Å | 2.76
- 3: C1-S2-N4-C5 172°; S2-N4-C5-C6 48°; N4-C5-C6-O7 50°; C5-C6-O7-H18 -82°; N4-C5-C8-O9 8°; hydrogen bond O7-H···O3 1.94 Å | 7.55
- 4: C1-S2-N4-C5 175°; S2-N4-C5-C6 -179°; N4-C5-C6-O7 -55°; C5-C6-O7-H18 -59°; N4-C5-C8-O9 80°; hydrogen bond O7-H···O9 2.05 Å | 12.66
- 5: C1-S2-N4-C5 176°; S2-N4-C5-C6 69°; N4-C5-C6-O7 -73°; C5-C6-O7-H18 70°; N4-C5-C8-O9 -75°; hydrogen bond O7-H···O3 1.82 Å; hydrogen bond O10-H···O7 1.73 Å | 13.13

### CS[C@@H](N)C(=O)O

- 1: C1-S2-C3-N4 -60°; S2-C3-N4-H12 77°; S2-C3-C5-O6 -91°; C3-C5-O7-H14 -176° | 0.00
- 2: C1-S2-C3-N4 157°; S2-C3-N4-H12 78°; S2-C3-C5-O6 -97°; C3-C5-O7-H14 -177° | 4.43
- 3: C1-S2-C3-N4 169°; S2-C3-N4-H12 -44°; S2-C3-C5-O6 86°; C3-C5-O7-H14 -4°; hydrogen bond O7-H···N4 2.00 Å | 9.04
- 4: C1-S2-C3-N4 -73°; S2-C3-N4-H12 -32°; S2-C3-C5-O6 73°; C3-C5-O7-H14 -4°; hydrogen bond O7-H···N4 1.91 Å | 9.35
- 5: C1-S2-C3-N4 64°; S2-C3-N4-H12 -172°; S2-C3-C5-O6 -101°; C3-C5-O7-H14 -178° | 9.43

### CS[C@@H](NC(N)=O)C(=O)O

- 1: C1-S2-C3-N4 -65°; S2-C3-N4-C5 -90°; C3-N4-C5-N6 -170°; N4-C5-N6-H16 -168°; S2-C3-C8-O9 -136° | 0.00
- 2: C1-S2-C3-N4 58°; S2-C3-N4-C5 -105°; C3-N4-C5-N6 -176°; N4-C5-N6-H16 167°; S2-C3-C8-O9 -109° | 0.05
- 3: C1-S2-C3-N4 -64°; S2-C3-N4-C5 -90°; C3-N4-C5-N6 -173°; N4-C5-N6-H16 18°; S2-C3-C8-O9 -136° | 2.20
- 4: C1-S2-C3-N4 -60°; S2-C3-N4-C5 -83°; C3-N4-C5-N6 23°; N4-C5-N6-H16 169°; S2-C3-C8-O9 -138° | 4.18
- 5: C1-S2-C3-N4 -67°; S2-C3-N4-C5 -176°; C3-N4-C5-N6 -170°; N4-C5-N6-H16 167°; S2-C3-C8-O9 -93° | 7.52

### CS[C@@H](NN(C)C)C(=O)O

- 1: C1-S2-C3-N4 -61°; S2-C3-N4-N5 -174°; C3-N4-N5-C6 94°; S2-C3-C8-O9 -86°; C3-C8-O10-H22 -177° | 0.00
- 2: C1-S2-C3-N4 72°; S2-C3-N4-N5 179°; C3-N4-N5-C6 117°; S2-C3-C8-O9 -85°; C3-C8-O10-H22 -178° | 3.33
- 3: C1-S2-C3-N4 66°; S2-C3-N4-N5 72°; C3-N4-N5-C6 122°; S2-C3-C8-O9 106°; C3-C8-O10-H22 -9° | 6.73
- 4: C1-S2-C3-N4 63°; S2-C3-N4-N5 -175°; C3-N4-N5-C6 -147°; S2-C3-C8-O9 11°; C3-C8-O10-H22 5° | 8.46
- 5: C1-S2-C3-N4 -83°; S2-C3-N4-N5 55°; C3-N4-N5-C6 140°; S2-C3-C8-O9 22°; C3-C8-O10-H22 5° | 8.68

### CS[C@@H](Nc1ccc(C(F)(F)F)cc1)C(=O)O

- 1: C1-S2-C3-N4 -59°; S2-C3-N4-C5 -84°; C3-N4-C5-C6 -162°; C7-C8-C9-F10 75°; S2-C3-C15-O16 -140°; hydrogen bond N4-H···O16 2.11 Å | 0.00
- 2: C1-S2-C3-N4 165°; S2-C3-N4-C5 -67°; C3-N4-C5-C6 166°; C7-C8-C9-F10 29°; S2-C3-C15-O16 86° | 4.95
- 3: C1-S2-C3-N4 74°; S2-C3-N4-C5 -178°; C3-N4-C5-C6 19°; C7-C8-C9-F10 95°; S2-C3-C15-O16 -86° | 7.54
- 4: C1-S2-C3-N4 -66°; S2-C3-N4-C5 -164°; C3-N4-C5-C6 -15°; C7-C8-C9-F10 -21°; S2-C3-C15-O16 -88° | 9.37
- 5: C1-S2-C3-N4 167°; S2-C3-N4-C5 -162°; C3-N4-C5-C6 -20°; C7-C8-C9-F10 42°; S2-C3-C15-O16 88° | 10.99

### CSN[C@@H](C(=O)O)C(F)(F)F

- 1: C1-S2-N3-C4 -65°; S2-N3-C4-C5 90°; N3-C4-C5-O6 27°; C4-C5-O7-H17 -178°; N3-C4-C8-F9 -56° | 0.00
- 2: C1-S2-N3-C4 111°; S2-N3-C4-C5 81°; N3-C4-C5-O6 26°; C4-C5-O7-H17 -179°; N3-C4-C8-F9 -176° | 1.24
- 3: C1-S2-N3-C4 -68°; S2-N3-C4-C5 84°; N3-C4-C5-O6 -136°; C4-C5-O7-H17 179°; N3-C4-C8-F9 -53° | 5.15
- 4: C1-S2-N3-C4 -114°; S2-N3-C4-C5 162°; N3-C4-C5-O6 37°; C4-C5-O7-H17 -178°; N3-C4-C8-F9 -176° | 6.46